## Isomers of C8H13NO4, calculated (isolated molecules, 298.15 K, from a machine-learned potential, ±0.6 kcal/mol)

isomer	relative enthalpy (kcal/mol)
COC(=O)N[C@@H](C(=O)O)C1CCC1	0.0
O=C(O)[C@@H]1CCCCC[C@H]1[N+](=O)[O-]	50.5
COC(=O)[C@@H]1CCC[C@@H](ON=O)C1	54.8
C=C[C@@H](OC(=O)CC(C)C)[N+](=O)[O-]	73.6
CC(=O)O[C@@H](CC1CCC1)[N+](=O)[O-]	76.0